**Electron affinities of radicals, computed (isolated molecules, 298.15 K, ±2 kJ/mol)**

radical: anion; electron affinity (kJ/mol)
[CH2]C(=O)c1ccc2c(Cl)c[nH]c2c1: [CH2-]C(=O)c1ccc2c(Cl)c[nH]c2c1; 206
CC(=O)c1ccc2c(c1)[N]C=C2Cl: CC(=O)c1ccc2c(Cl)c[n-]c2c1; 293
[O]C(=O)c1ccc(F)s1: O=C([O-])c1ccc(F)s1; 379
CSC1CCCC([NH])C1: CSC1CCCC([NH-])C1; 104
[C]#CC(C)CCCC: [C-]#CC(C)CCCC; 284
N#C[C]1CCC(=O)C(C=O)C1: N#C[C-]1CCC(=O)C(C=O)C1; 193
N#CC1C[CH]C(=O)C(C=O)C1: N#CC1C[CH-]C(=O)C(C=O)C1; 247
N#CC1CCC(=O)[C](C=O)C1: N#CC1CCC(=O)[C-](C=O)C1; 302